A relaxed molecule, calculated positions (Å). Atoms in the order of the SMILES, hydrogens last

atom,x (Å),y (Å),z (Å)
C1,1.830,2.999,1.937
C2,1.784,2.349,0.631
C3,1.738,1.796,-0.441
C4,1.651,1.124,-1.727
C5,0.480,1.601,-2.588
O6,0.277,0.551,-3.545
C7,0.785,-0.620,-3.075
O8,0.726,-1.635,-3.699
C9,1.382,-0.399,-1.692
C10,0.424,-0.827,-0.607
C11,0.922,-1.104,0.670
C12,0.079,-1.452,1.706
C13,-1.299,-1.533,1.489
O14,-2.049,-1.880,2.568
C15,-3.444,-1.988,2.367
C16,-1.813,-1.271,0.224
C17,-0.945,-0.921,-0.812
H18,2.186,4.023,1.847
H19,0.839,3.018,2.387
H20,2.499,2.463,2.607
H21,2.574,1.285,-2.288
H22,0.691,2.516,-3.133
H23,-0.422,1.724,-1.989
H24,2.305,-0.968,-1.613
H25,1.987,-1.040,0.851
H26,0.461,-1.671,2.694
H27,-3.873,-1.036,2.050
H28,-3.678,-2.755,1.627
H29,-3.864,-2.271,3.327
H30,-2.870,-1.340,0.023
H31,-1.366,-0.739,-1.794

Bonds of each atom but hydrogen, with their lengths:
C1: C2 1.460, H18 1.088, H19 1.089, H20 1.088
C2: C1 1.460, C3 1.207
C3: C2 1.207, C4 1.454
C4: C3 1.454, C5 1.530, C9 1.547, H21 1.092
C5: C4 1.530, O6 1.435, H22 1.086, H23 1.090
O6: C5 1.435, C7 1.360
C7: O6 1.360, O8 1.193, C9 1.522
O8: C7 1.193
C9: C4 1.547, C7 1.522, C10 1.509, H24 1.087
C10: C9 1.509, C11 1.398, C17 1.387
C11: C10 1.398, C12 1.380, H25 1.082
C12: C11 1.380, C13 1.397, H26 1.082
C13: C12 1.397, O14 1.359, C16 1.390
O14: C13 1.359, C15 1.414
C15: O14 1.414, H27 1.091, H28 1.091, H29 1.085
C16: C13 1.390, C17 1.396, H30 1.078
C17: C10 1.387, C16 1.396, H31 1.084

Double bond: C7=O8
Triple bond: C2#C3
Aromatic bonds: C10:C11, C10:C17, C11:C12, C12:C13, C13:C16, C16:C17

SMILES: CC#C[C@@H]1COC(=O)[C@@H]1c1ccc(OC)cc1